Calculated positions (Å) and forces (eV/Å, ±0.009), distorted molecules. Atoms in the order of the SMILES, hydrogens last

## O=C(O)C/C=C\CF

Energy above the relaxed shape: 0.224 eV

atom x y z Fx Fy Fz
O1 -1.045 -1.023 1.219 0.903 0.010 -0.600
C2 -0.096 -1.508 0.638 -1.087 -0.702 0.655
O3 0.310 -2.776 0.921 1.427 1.091 -1.761
C4 0.761 -0.880 -0.431 0.184 1.072 1.723
C5 -0.001 0.108 -1.259 0.487 -2.306 -2.406
C6 -0.460 1.269 -0.899 -0.137 2.121 1.644
C7 -0.275 1.864 0.485 0.546 -0.257 -0.486
F8 0.110 3.208 0.343 0.025 -0.500 0.093
H9 -0.239 -3.092 1.598 -1.293 -0.663 1.569
H10 1.543 -0.355 0.189 -0.470 -0.407 -0.715
H11 1.251 -1.671 -0.963 0.160 -0.158 -0.497
H12 -0.204 -0.224 -2.310 0.189 0.301 1.051
H13 -0.987 1.920 -1.584 -0.055 -0.153 -0.082
H14 0.503 1.321 1.087 -0.763 0.636 -0.520
H15 -1.223 1.867 1.001 -0.116 -0.082 0.330

## N#CCC(=O)C(=O)OC(F)(F)F

Energy above the relaxed shape: 1.891 eV

atom x y z Fx Fy Fz
N1 -2.908 2.540 -2.506 10.252 -4.446 5.627
C2 -1.772 2.048 -1.883 -10.285 4.492 -5.669
C3 -0.565 1.546 -1.239 -0.007 0.016 0.017
C4 -0.837 0.311 -0.404 -0.066 -0.113 0.057
O5 -1.904 -0.211 -0.261 0.039 0.015 0.001
C6 0.429 -0.236 0.269 0.009 0.007 -0.007
O7 1.504 0.264 0.141 0.013 0.007 0.000
O8 0.138 -1.339 1.003 0.005 -0.012 0.007
C9 1.177 -1.956 1.673 -0.025 0.002 -0.013
F10 0.652 -2.984 2.302 0.008 0.009 -0.004
F11 2.102 -2.385 0.836 -0.001 -0.001 0.001
F12 1.731 -1.145 2.553 0.005 0.001 0.010
H13 0.193 1.310 -1.986 0.040 -0.015 -0.053
H14 -0.129 2.316 -0.601 0.013 0.039 0.026